**Heats of reaction, calculated (gas phase, 298.15 K, from a machine-learned potential, ±0.6 kcal/mol)**

reaction	type	ΔH (kcal/mol)	ΔG (kcal/mol)
CP(C)C1CC1(C)S + chlorine (ClCl) → CP(C)C1CC1(S)CCl + hydrogen chloride (Cl)	chlorination of a saturated carbon	-29.8	-28.9
CP(C)C1CC1(C)S + chlorine (ClCl) → CP(CCl)C1CC1(C)S + hydrogen chloride (Cl)	chlorination of a saturated carbon	-27.2	-26.4
CP(C)C1CC1(C)S + hydrogen ([H][H]) → CP(C)CC(C)(C)S	opening of the three-membered ring with hydrogen	-35.3	-26.6
CP(C)C1CC1(C)S + hydrogen ([H][H]) → CC(S)CCP(C)C	opening of the three-membered ring with hydrogen	-33.1	-25.4